Distorted molecules, calculated positions (Å) and forces (kcal/mol/Å, ±0.2). Atoms in the order of the SMILES, hydrogens last

N#Cc1ccc(C[C@H](O)[C@@H](O)[C@@H]2CO2)cc1

Energy above the relaxed shape: 94.0 kcal/mol

29
positions, forces
N 1.826 -4.802 -2.916 19.3 -104.9 -103.8
C 1.670 -4.055 -2.111 -19.7 107.1 99.6
C 1.521 -2.967 -1.190 -31.9 -63.2 -1.6
C 0.590 -2.961 -0.166 -34.3 -187.9 -51.2
C 0.420 -2.011 0.630 9.2 186.5 143.8
C 1.341 -0.728 0.599 -54.6 -30.0 -37.5
C 0.971 0.534 1.397 -60.0 -112.0 33.6
C 0.010 1.500 0.766 -81.4 -61.1 169.7
O -0.112 2.498 1.787 -3.2 21.8 -25.0
C -1.421 0.982 0.553 24.3 -80.3 59.9
O -2.031 0.591 1.848 18.0 -0.5 -29.3
C -2.337 1.843 -0.094 2.7 70.5 -63.4
C -1.882 2.450 -1.386 25.8 33.8 60.8
O -2.007 3.250 -0.025 0.2 -23.7 -39.4
C 2.267 -0.666 -0.452 -114.8 -149.9 46.8
C 2.230 -1.899 -1.287 148.9 173.3 -78.1
H 0.021 -3.945 0.039 16.0 39.2 -14.0
H -0.324 -2.095 1.479 22.7 8.5 -25.9
H 0.513 0.119 2.399 20.3 27.7 -39.9
H 1.875 0.960 1.579 53.4 43.3 19.0
H 0.436 1.828 -0.006 68.4 69.5 -151.6
H -0.604 3.169 1.276 2.5 5.2 17.0
H -1.358 0.046 -0.017 -3.4 -0.3 4.2
H -1.857 1.311 2.461 5.5 4.2 -0.6
H -3.389 1.693 0.032 -8.3 -11.2 0.5
H -2.563 2.844 -2.062 -33.5 7.8 -22.7
H -0.848 2.533 -1.778 -15.0 -17.5 17.1
H 2.681 0.216 -0.631 56.5 72.7 -29.0
H 2.948 -1.684 -2.209 -33.6 -28.6 41.2

CC(=O)C/C=C/C=C=O

Energy above the relaxed shape: 124.3 kcal/mol

17
positions, forces
C -1.219 -2.316 -0.133 131.1 187.8 -35.6
C -0.697 -1.580 1.103 10.9 4.0 10.2
O -1.321 -1.760 2.126 9.6 10.6 3.2
C 0.614 -0.577 1.070 7.4 -170.5 22.6
C 0.222 0.736 0.654 184.1 -92.8 -200.6
C 0.743 1.082 -0.628 -259.5 288.1 316.7
C 0.272 2.566 -0.936 53.0 -40.1 -56.8
C 0.740 3.159 -2.063 -84.1 -100.2 224.6
O 1.042 3.456 -3.060 70.9 76.1 -208.9
H -0.659 -3.050 -0.460 66.2 -87.0 -30.8
H -1.213 -1.514 -0.954 -5.0 -27.1 19.4
H -2.087 -2.533 0.108 -186.9 -55.9 41.3
H 0.997 -0.855 2.211 -12.5 32.0 -67.5
H 1.239 -1.255 0.244 -19.6 51.2 50.0
H -0.402 1.061 1.263 -124.7 106.7 107.6
H 1.159 0.610 -1.223 170.2 -187.3 -218.7
H -0.233 3.217 -0.283 -11.0 4.4 23.4

CC(=O)[C@H]1C[C@H]1/C=C/C(C)(C)C

Energy above the relaxed shape: 5.4 kcal/mol

30
positions, forces
C 2.875 -2.764 0.538 -0.2 -0.5 0.1
C 1.681 -2.504 -0.342 -0.8 0.1 -0.3
O 0.595 -3.000 -0.112 0.7 0.1 0.1
C 1.904 -1.586 -1.489 -0.3 -0.1 0.0
C 0.869 -1.519 -2.575 0.1 0.0 -0.2
C 0.982 -0.363 -1.637 0.2 0.4 -0.2
C -0.074 -0.081 -0.648 0.3 1.2 0.0
C -0.343 1.155 -0.218 1.4 -2.1 0.4
C -1.402 1.553 0.776 -10.4 -2.4 -14.4
C -0.716 2.236 1.963 -4.9 4.2 -3.6
C -2.207 0.360 1.275 0.9 -1.8 0.7
C -2.385 2.521 0.037 58.5 61.9 101.0
H 3.677 -3.213 -0.048 0.1 0.0 -0.2
H 3.251 -1.819 0.931 0.1 0.3 0.1
H 2.598 -3.424 1.353 0.0 0.1 0.0
H 2.936 -1.411 -1.756 0.3 0.0 0.1
H 1.215 -1.396 -3.589 0.1 -0.1 0.0
H 0.022 -2.174 -2.431 -0.2 -0.1 0.0
H 1.494 0.512 -2.015 -0.1 -0.3 0.1
H -0.634 -0.930 -0.284 -0.3 -0.4 0.3
H 0.248 1.981 -0.611 -0.2 -0.1 0.2
H -0.055 1.539 2.480 -0.8 -0.4 -1.3
H -0.120 3.087 1.631 0.3 0.5 0.1
H -1.458 2.599 2.676 0.1 0.2 0.2
H -2.731 -0.134 0.456 0.5 0.0 0.5
H -1.566 -0.376 1.763 -0.2 -0.3 0.1
H -2.951 0.693 1.999 -0.1 0.1 0.0
H -3.096 2.906 0.813 5.4 -9.2 -18.4
H -1.793 3.425 -0.260 -13.1 -16.8 -3.2
H -2.856 2.099 -0.743 -37.2 -34.6 -62.3

C=C(C#N)/C=C\C1CC1

Energy above the relaxed shape: 60.1 kcal/mol

18
positions, forces
C -2.323 -2.262 -0.972 0.1 1.2 -0.5
C -1.344 -1.500 -0.449 0.6 -1.7 1.6
C -0.568 -2.078 0.617 1.4 1.0 0.8
N 0.038 -2.567 1.474 -1.0 -1.6 -0.2
C -1.082 -0.149 -0.937 5.5 -4.9 7.6
C -0.157 0.746 -0.551 -68.0 44.7 -88.0
C 0.861 0.927 0.308 24.1 -265.8 168.7
C 1.239 1.924 1.221 -0.4 83.5 16.2
C 2.188 1.370 0.210 54.3 52.5 -41.0
H -2.939 -1.879 -1.772 -0.2 -0.1 -0.3
H -2.513 -3.260 -0.608 0.1 0.1 0.1
H -1.753 0.148 -1.735 1.8 1.0 1.4
H -0.174 1.695 -1.080 -20.7 5.2 -22.5
H 0.956 -0.258 1.047 -8.1 72.0 -47.0
H 1.488 1.825 2.266 -10.2 -11.0 -1.5
H 0.688 2.816 0.962 12.9 19.0 5.8
H 2.281 1.887 -0.733 16.3 16.8 2.2
H 3.089 0.891 0.560 -8.7 -11.9 -3.4

C=CC/C=C(\C1CCC1)C1CC1

Energy above the relaxed shape: 12.9 kcal/mol

30
positions, forces
C 2.383 -0.478 2.571 -72.1 38.7 57.3
C 2.961 -0.690 1.451 38.3 -20.8 -72.8
C 2.481 -0.211 0.073 16.0 -15.1 28.6
C 1.385 0.753 0.149 -52.0 31.5 -0.1
C 0.044 0.453 0.051 42.5 14.7 -8.0
C -0.446 -0.961 -0.181 4.0 25.6 12.7
C -0.853 -1.440 -1.597 -17.3 42.0 -3.9
C -1.921 -2.298 -0.929 41.1 0.7 40.7
C -1.855 -1.356 0.322 -12.9 6.4 -12.8
C -0.960 1.552 0.101 -4.5 -8.3 -19.1
C -1.542 2.118 -1.215 -27.5 16.1 54.8
C -0.701 2.961 -0.300 16.3 19.7 3.2
H 1.445 0.107 2.648 14.8 -7.6 -6.3
H 2.715 -0.821 3.512 14.9 -12.1 15.4
H 3.860 -1.305 1.472 -0.5 3.6 -7.0
H 3.335 0.195 -0.430 11.7 10.7 -7.3
H 2.205 -1.061 -0.518 -5.0 -15.1 -6.1
H 1.644 1.827 0.331 -4.3 -25.6 -3.3
H 0.304 -1.623 0.251 -4.1 -6.7 -1.8
H -0.068 -1.870 -2.195 1.5 -6.0 -7.2
H -1.366 -0.584 -2.151 19.2 -24.8 13.8
H -1.512 -3.266 -0.669 -2.2 -7.0 -0.6
H -2.834 -2.377 -1.385 -50.2 -9.0 -27.6
H -1.960 -1.742 1.337 2.9 -5.6 -4.3
H -2.616 -0.543 0.214 18.3 -10.6 -1.7
H -1.697 1.404 0.863 -7.7 2.7 6.9
H -2.614 2.347 -1.216 11.3 -5.8 -3.5
H -1.121 1.804 -2.104 17.3 -13.2 -36.1
H 0.295 3.261 -0.643 -8.3 -8.8 1.8
H -1.159 3.765 0.281 -1.7 -10.3 -5.6

CS(=O)(=O)CCc1ccncc1

Energy above the relaxed shape: 69.3 kcal/mol

23
positions, forces
C 0.047 -0.945 2.013 -0.3 0.2 -0.2
S -1.371 -1.534 1.140 -0.5 1.0 -0.2
O -2.383 -0.515 1.187 0.8 -0.2 -0.3
O -1.652 -2.853 1.624 -0.2 -0.7 0.3
C -0.852 -1.712 -0.560 -0.5 -0.4 -0.2
C -0.925 -0.430 -1.386 2.0 -2.9 -3.0
C 0.072 0.614 -0.970 -20.0 -32.0 -14.7
C -0.319 1.766 -0.295 -93.0 -133.5 -64.1
C 0.735 2.409 -0.054 -83.8 308.8 178.6
N 1.958 2.522 -0.115 119.5 -53.2 -41.6
C 2.326 1.417 -0.771 51.4 -25.2 -19.6
C 1.434 0.449 -1.213 4.2 -4.0 -2.4
H 0.342 0.028 1.633 0.0 -0.2 0.4
H 0.847 -1.674 1.921 0.3 -0.3 0.0
H -0.274 -0.869 3.050 0.0 0.2 0.2
H -1.547 -2.460 -0.943 0.1 0.2 0.1
H 0.144 -2.153 -0.548 0.3 -0.1 0.0
H -1.933 -0.027 -1.314 -0.2 0.2 0.3
H -0.749 -0.702 -2.428 -0.3 -0.5 0.1
H -1.362 1.938 -0.066 8.4 10.2 4.9
H 0.363 3.579 0.634 10.3 -64.9 -36.9
H 3.387 1.304 -0.952 1.6 -4.0 -2.4
H 1.803 -0.421 -1.743 -0.2 1.3 0.7